**Bonds broken and formed (calculated, gas phase, 298.15 K, bond dissociation enthalpies in kJ/mol, machine-learned potential, ±1.9 kJ/mol)**

N#CC=CCBr + N (ammonia) → NBr + CC=CC#N: ΔH 91.9 kJ/mol
  broken: Br-C in N#CC=CCBr 219.7, N-H in N (ammonia) 448.6
  formed: Br-N in NBr 217.8, C-H in CC=CC#N 358.6

CCCCC(C)C + F (hydrogen fluoride) → CCCCC(C)CF + [H][H] (hydrogen): ΔH 87.2 kJ/mol
  broken: C-H in CCCCC(C)C 425.5, F-H in F (hydrogen fluoride) 570.3
  formed: C-F in CCCCC(C)CF 473.2, H-H in [H][H] (hydrogen) 435.4

C=C(C)C=CC1CC1CCO + C (methane) → CCO (ethanol) + C=C(C)C=CC1CC1C: ΔH 17.9 kJ/mol
  broken: C-C in C=C(C)C=CC1CC1CCO 354.1, C-H in C (methane) 438.0
  formed: C-C in CCO (ethanol) 363.9, C-H in C=C(C)C=CC1CC1C 410.3